**Conformers (computed, gas phase, atoms numbered as in the SMILES, hydrogens last, ±0.1 kcal/mol)**

CC(C)c1cccc(Br)c1C(C)C

conformer: shape | relative energy (kcal/mol)
1: C1-C2-C4-C5 62°; C8-C10-C11-C12 -115° | 0.00
2: C1-C2-C4-C5 100°; C8-C10-C11-C12 67° | 0.66
3: C1-C2-C4-C5 114°; C8-C10-C11-C12 65° | 2.35

CC(C)c1cccc(C2CC2)c1C1CC1

1: C1-C2-C4-C5 62°; C7-C8-C9-C10 47°; C8-C12-C13-C14 54° | 0.00
2: C1-C2-C4-C5 -63°; C7-C8-C9-C10 -112°; C8-C12-C13-C14 57° | 0.07
3: C1-C2-C4-C5 61°; C7-C8-C9-C10 56°; C8-C12-C13-C14 52° | 0.08
4: C1-C2-C4-C5 -91°; C7-C8-C9-C10 -47°; C8-C12-C13-C14 47° | 4.28

CC(C)c1cccc(O)c1N(C)C

1: C1-C2-C4-C5 -62°; C7-C8-O9-H24 180°; C8-C10-N11-C12 112° | 0.00
2: C1-C2-C4-C5 -62°; C7-C8-O9-H24 -1°; C8-C10-N11-C12 66° | 4.45
3: C1-C2-C4-C5 116°; C7-C8-O9-H24 0°; C8-C10-N11-C12 65° | 4.86
4: C1-C2-C4-C5 -62°; C7-C8-O9-H24 180°; C8-C10-N11-C12 -70° | 5.18
5: C1-C2-C4-C5 116°; C7-C8-O9-H24 -180°; C8-C10-N11-C12 69° | 5.68

CC(C)c1cccc(S(C)(=O)=O)c1F

1: C1-C2-C4-C5 62°; C7-C8-S9-C10 119° | 0.00
2: C1-C2-C4-C5 118°; C7-C8-S9-C10 118° | 0.12
3: C1-C2-C4-C5 62°; C7-C8-S9-C10 0° | 4.49
4: C1-C2-C4-C5 117°; C7-C8-S9-C10 0° | 4.56